Proton affinities (computed, isolated molecules, 298.15 K, ±0.5 kcal/mol)

CS(=O)(=O)C=CC[N+](=O)[O-]:

ion formed                      atom  proton affinity (kcal/mol)
CS(=O)(=[OH+])C=CC[N+](=O)[O-]  O     195.2

C=CC1CCN(S)C1:

ion formed          atom  proton affinity (kcal/mol)
C=CC1CC[NH+](S)C1   N     217.4
C=CC1CCN([SH2+])C1  S     187.4

CCCOC(=O)C(N)C#N:

ion formed             atom  proton affinity (kcal/mol)
CCCOC(=O)C([NH3+])C#N  N     204.6
CCCOC(=[OH+])C(N)C#N   O     198.7
CCCOC(=O)C(N)C#[NH+]   N     189.7

CCc1cccc(OCCl)c1:

ion formed            atom  proton affinity (kcal/mol)
CCc1cccc([OH+]CCl)c1  O     182.1